**Bond dissociation enthalpies of CSc1ccc([N+](=O)[O-])c(CO)c1, calculated (gas phase, 298.15 K, ±2 kJ/mol)**

| bond | radicals formed | bond dissociation enthalpy (kJ/mol) |
| --- | --- | --- |
| C-S | [CH3] + O=[N+]([O-])c1ccc([S])cc1CO | 294 |
| C-S | C[S] + O=[N+]([O-])c1cc[c]cc1CO | 367 |
| C-C | CSc1c[c]c([N+](=O)[O-])cc1 + [CH2]O | 423 |
| C-O | [CH2]c1cc(SC)ccc1[N+](=O)[O-] + [OH] | 352 |
| C-H | [CH2]Sc1ccc([N+](=O)[O-])c(CO)c1 + [H] | 397 |
| C-H | CSc1[c]cc([N+](=O)[O-])c(CO)c1 + [H] | 474 |
| C-H | CSc1c[c]c([N+](=O)[O-])c(CO)c1 + [H] | 481 |
| C-H | CSc1ccc([N+](=O)[O-])c([CH]O)c1 + [H] | 346 |
| O-H | CSc1ccc([N+](=O)[O-])c(C[O])c1 + [H] | 441 |
| C-H | CSc1[c]c(CO)c([N+](=O)[O-])cc1 + [H] | 477 |
| C-N | CSc1cc[c]c(CO)c1 + O=[N+][O-] | 309 |